Reaction energies (calculated, isolated molecules, 298.15 K, machine-learned potential, ±0.6 kcal/mol)

reaction: heat of reaction (kcal/mol); ΔG (kcal/mol); log10 K
C=CCCC(C=C)CC + hydrogen chloride (Cl) ⇌ C=CCCC(CC)CCCl: -13.2; -1.4; 1.0
C=CCCC(C=C)CC + bromine (BrBr) ⇌ C=CCCC(CC)C(Br)CBr: -25.7; -12.5; 9.2
C=CCCC(C=C)CC + bromine (BrBr) ⇌ C=CC(CC)CCC(Br)CBr: -28.7; -15.7; 11.5
C=CCCC(C=C)CC + hydrogen ([H][H]) ⇌ C=CCCC(CC)CC: -28.2; -19.0; 13.9